Computed conformers of Cc1ccc([C@H]2O[C@@H]2C(C)C)cc1 (isolated molecules, atoms numbered as in the SMILES, hydrogens last, machine-learned potential, ±0.1 kcal/mol):

conformer: shape, energy above the lowest (kcal/mol)
1: C4-C5-C6-O7 160°; O7-C8-C9-C10 74°, 0.00
2: C4-C5-C6-O7 -21°; O7-C8-C9-C10 -45°, 0.68
3: C4-C5-C6-O7 161°; O7-C8-C9-C10 73°, 0.79